Reaction thermochemistry, calculated (isolated molecules, 298.15 K, ±3 kJ/mol):

reaction: type; ΔH (kJ/mol)
O=[N+]([O-])c1cnns1 + nitric acid, O[N+](=O)[O-] -> O=[N+]([O-])c1nnsc1[N+](=O)[O-] + water, O: nitration of the aromatic ring with nitric acid; -59
COC1CCN(NC(C)=O)C(=O)C1 + water, O -> acetic acid, CC(=O)O + COC1CCN(N)C(=O)C1: hydrolysis of the C(=O)-N bond; 9
C1CCSCOC1 + chlorine, ClCl -> ClC1CCOCSC1 + hydrogen chloride, Cl: chlorination of a saturated carbon; -132
C#CCNC(=O)C(N)S(C)(=O)=O + hydrogen, [H][H] -> C=CCNC(=O)C(N)S(C)(=O)=O: hydrogenation of the C#C bond to C=C; -178